Car cut from copper chloride, Cu13Cl13, calculated

Root-mean-square spreads of the atoms along three axes (Å): as cut 3.6 × 2.7 × 2.0, relaxed 2.4 × 2.1 × 1.9

Energy released: 20.1 eV, ±2%

As cut (Å):
Cl (-6.64, -3.96, -1.32); Cl (-6.60, -1.29, 1.32); Cu (-5.29, -2.64, -2.62); Cu (-5.35, 0.00, 0.01); Cu (-5.29, 5.30, -0.01); Cl (-3.97, -1.31, -1.32); Cl (-3.95, -1.32, 4.02); Cl (-3.99, 1.34, 1.33); Cl (-3.98, 4.00, -1.32); Cu (-2.66, 0.02, 2.63); Cu (-2.63, 2.65, 0.01); Cu (-2.68, 2.63, 5.35); Cl (-1.34, -1.30, 1.34); Cl (-1.33, 1.34, 3.98); Cu (-0.03, 0.00, 0.02); Cu (-0.01, -0.01, 5.34); Cu (-0.00, 2.67, 2.66); Cl (1.33, -1.35, 3.97); Cl (1.30, 1.34, 1.31); Cu (2.65, -5.33, -2.65); Cu (2.67, -2.67, -0.00); Cu (2.67, 2.65, -0.02); Cl (4.00, -3.93, -1.30); Cl (3.99, -1.36, 1.34); Cl (3.94, 1.30, -1.33); Cu (5.34, -0.00, 0.00)

Relaxed (Å):
Cl (-3.97, -3.13, 0.28); Cl (-4.38, 0.65, -0.21); Cu (-3.05, -2.02, -1.30); Cu (-2.18, 1.04, -2.21); Cu (-3.71, 2.26, 1.04); Cl (-2.00, -1.00, -2.86); Cl (-3.43, -1.15, 3.58); Cl (-3.29, 3.83, 2.42); Cl (-2.09, 3.14, -1.85); Cu (-3.79, -0.38, 1.61); Cu (-0.72, 2.60, -0.30); Cu (-2.26, 0.54, 4.09); Cl (-1.05, -0.83, 0.77); Cl (-1.05, 2.17, 4.81); Cu (0.54, -0.83, 2.21); Cu (0.46, 0.71, 4.38); Cu (-1.33, 2.95, 2.25); Cl (1.89, -0.77, 3.88); Cl (0.58, 2.36, 1.38); Cu (-1.93, -3.68, 0.64); Cu (1.58, -3.08, 0.76); Cu (-0.06, -0.07, -1.02); Cl (0.01, -4.50, 1.01); Cl (3.37, -1.93, 0.58); Cl (1.54, 0.58, -2.32); Cu (2.47, -0.68, -0.89)